Electron affinities of radicals, calculated (gas phase, 298.15 K, machine-learned potential, ±0.6 kcal/mol)

radical: anion, electron affinity (kcal/mol)
- CN(C)C[N]C(=O)Cc1ccccc1: CN(C)C[N-]C(=O)Cc1ccccc1, 66.7
- CN(C)CNC(=O)[CH]c1ccccc1: CN(C)CNC(=O)[CH-]c1ccccc1, 45.0
- [O]CN(O)c1cnoc1: [O-]CN(O)c1cnoc1, 74.4
- [O]N(CO)c1cnoc1: [O-]N(CO)c1cnoc1, 39.7
- CN(CCl)C(=O)[CH]Cc1ccccc1: CN(CCl)C(=O)[CH-]Cc1ccccc1, 50.6